Computed isomers of C4H4N2O4S (isolated molecules, 298.15 K, machine-learned potential, ±0.02 eV)

isomer: ΔH relative to the lowest isomer listed (eV)
CS(=O)(=O)c1nnoc1C=O: 0.931
O=C1NC(=O)[C@H]([N+](=O)[O-])[C@H]1S: 0.000
C[S@](=O)c1cc([N+](=O)[O-])on1: 3.590
CS(=O)(=O)C(=O)c1ncon1: 0.295